A relaxed molecule, calculated positions (Å). Atoms in the order of the SMILES, hydrogens last

{"atoms": ["C", "O", "C", "S", "C", "C", "N", "O", "O", "C", "H", "H", "H", "H", "H", "H", "H", "H", "H", "H", "H"],
 "positions": [[1.729, 0.12, 1.835], [0.384, 0.283, 1.389], [-0.004, -0.54, 0.339], [-0.084, -2.322, 0.878], [-1.385, -0.063, -0.106], [-1.359, 1.281, -0.822], [-0.957, 2.336, -0.07], [-1.726, 1.387, -1.978], [0.967, -0.448, -0.651], [0.66, -1.065, -1.901], [2.431, 0.474, 1.084], [1.928, -0.927, 2.061], [1.813, 0.713, 2.739], [-1.15, -2.149, 1.666], [-1.827, -0.783, -0.787], [-2.01, 0.005, 0.784], [-0.425, 2.145, 0.761], [-0.802, 3.2, -0.559], [-0.151, -0.543, -2.407], [0.401, -2.114, -1.764], [1.566, -0.99, -2.493]]}

Bonds of each atom but hydrogen, with their lengths:
C1: O2 1.426, H11 1.087, H12 1.089, H13 1.084
O2: C1 1.426, C3 1.389
C3: O2 1.389, S4 1.863, C5 1.527, O9 1.390
S4: C3 1.863, H14 1.337
C5: C3 1.527, C6 1.523, H15 1.085, H16 1.090
C6: C5 1.523, N7 1.357, O8 1.217
N7: C6 1.357, H17 1.005, H18 1.005
O8: C6 1.217
O9: C3 1.390, C10 1.427
C10: O9 1.427, H19 1.089, H20 1.089, H21 1.085

Double bond: C6=O8

SMILES: COC(S)(CC(N)=O)OC